Computed enthalpies of isomers (gas phase, 298.15 K):

C8H15NO2Si (±0.2 kcal/mol)

| isomer | relative enthalpy (kcal/mol) |
| --- | --- |
| CC(=O)O/N=C\C=C/[Si](C)(C)C | 3.2 |
| CC(=O)O/N=C/C=C\[Si](C)(C)C | 2.0 |
| CC(=O)O/N=C\C=C\[Si](C)(C)C | 0.7 |
| CC(=O)O/N=C/C=C/[Si](C)(C)C | 0.0 |

C9H14N6S (±0.3 kcal/mol)

| isomer | relative enthalpy (kcal/mol) |
| --- | --- |
| NNc1nnc2c(n1)N[C@H]1CCSC[C@H]1C2 | 1.2 |
| NNc1nnc2c(n1)N[C@H]1CCSC[C@@H]1C2 | 0.0 |

C7H15N3Si (±0.5 kcal/mol)

| isomer | relative enthalpy (kcal/mol) |
| --- | --- |
| CCC[Si](C)(C)c1nnc[nH]1 | 23.5 |
| C[Si](C)(C)c1cn[nH]c1CN | 21.3 |
| CNc1ncc([Si](C)(C)C)[nH]1 | 11.9 |
| CN(c1ncc[nH]1)[Si](C)(C)C | 0.0 |

C14H13NS (±0.3 kcal/mol)

| isomer | relative enthalpy (kcal/mol) |
| --- | --- |
| CSc1ccc(/C=C\c2cccnc2)cc1 | 3.0 |
| CSc1ccc(/C=C/c2cccnc2)cc1 | 0.0 |